## Proton affinities of CC(=O)NC=CN(N)c1ccc(N(C)c2ccsn2)cn1, calculated (gas phase, 298.15 K, ±3 kJ/mol)

ion formed,atom,proton affinity (kJ/mol)
CC(=O)NC=CN(N)c1ccc(N(C)c2ccsn2)c[nH+]1,N,1010.5
CC(=O)NC=CN([NH3+])c1ccc(N(C)c2ccsn2)cn1,N,955.8
CC(=O)NC=CN(N)c1ccc(N(C)c2ccs[nH+]2)cn1,N,950.0
CC(=[OH+])NC=CN(N)c1ccc(N(C)c2ccsn2)cn1,O,939.3
CC(=O)NC=C[NH+](N)c1ccc(N(C)c2ccsn2)cn1,N,915.5
CC(=O)NC=CN(N)c1ccc([NH+](C)c2ccsn2)cn1,N,904.6